Computed reaction thermochemistry (isolated molecules, 298.15 K, machine-learned potential, ±3 kJ/mol):

| reaction | heat of reaction (kJ/mol) | ΔG (kJ/mol) | log10 K |
| --- | --- | --- | --- |
| N#Cc1ccc(C(O)(O)C[SiH3])cc1 + ClCl (chlorine) = N#Cc1ccc(C(O)(O)C[SiH3])c(Cl)c1 + Cl (hydrogen chloride) | -102.3 | -98.5 | 17.3 |
| N#Cc1ccc(C(O)(O)C[SiH3])cc1 + C (methane) = CC[SiH3] + N#Cc1ccc(C(O)O)cc1 | 38.2 | 25.5 | -4.5 |
| N#Cc1ccc(C(O)(O)C[SiH3])cc1 + O (water) = NC(=O)c1ccc(C(O)(O)C[SiH3])cc1 | -72.4 | -24.7 | 4.3 |
| N#Cc1ccc(C(O)(O)C[SiH3])cc1 + ClCl (chlorine) = N#Cc1ccc(C(O)(O)C([SiH3])Cl)cc1 + Cl (hydrogen chloride) | -112.0 | -108.6 | 19.0 |